**Tautomeric equilibria (computed, gas phase, 298.15 K, ±0.04 eV)**

{"tautomer_a": "CC(=O)Oc1ccc2nc[nH]c2c1", "tautomer_b": "C=C(O)Oc1ccc2[nH]cnc2c1", "delta_h_a_to_b_ev": 1.055, "delta_g_a_to_b_ev": 1.075, "b_at_equilibrium": "<1"}
{"tautomer_a": "CC(=O)Oc1ccc2nc[nH]c2c1", "tautomer_b": "CC(=O)Oc1ccc2[nH]cnc2c1", "delta_h_a_to_b_ev": 0.004, "delta_g_a_to_b_ev": 0.005, "b_at_equilibrium": 45}
{"tautomer_a": "CC(=O)Oc1ccc2nc[nH]c2c1", "tautomer_b": "C=C(O)Oc1ccc2nc[nH]c2c1", "delta_h_a_to_b_ev": 1.050, "delta_g_a_to_b_ev": 1.070, "b_at_equilibrium": "<1"}
{"tautomer_a": "CN(C)c1c[nH]c(OC(F)(F)F)c1CNc1nnc[nH]1", "tautomer_b": "CN(C)c1c[nH]c(OC(F)(F)F)c1CN=c1[nH]cn[nH]1", "delta_h_a_to_b_ev": 0.197, "delta_g_a_to_b_ev": 0.182, "b_at_equilibrium": "<1"}
{"tautomer_a": "CN(C)c1c[nH]c(OC(F)(F)F)c1CNc1nnc[nH]1", "tautomer_b": "CN(C)c1c[nH]c(OC(F)(F)F)c1CNc1nc[nH]n1", "delta_h_a_to_b_ev": -0.238, "delta_g_a_to_b_ev": -0.253, "b_at_equilibrium": ">99"}
{"tautomer_a": "CN(C)c1c[nH]c(OC(F)(F)F)c1CNc1nnc[nH]1", "tautomer_b": "CN(C)c1c[nH]c(OC(F)(F)F)c1CNc1ncn[nH]1", "delta_h_a_to_b_ev": -0.327, "delta_g_a_to_b_ev": -0.324, "b_at_equilibrium": ">99"}
{"tautomer_a": "CN(C)c1c[nH]c(OC(F)(F)F)c1CNc1nnc[nH]1", "tautomer_b": "CN(C)c1c[nH]c(OC(F)(F)F)c1CN=c1nc[nH][nH]1", "delta_h_a_to_b_ev": 0.767, "delta_g_a_to_b_ev": 0.779, "b_at_equilibrium": "<1"}